Vibrations, calculated (gas phase, harmonic)

CC(C)(C)[C@@H]1C[C@@H](S)OC1=O, C8H14O2S

Frequencies (harmonic, cm-1): 61, 78, 103, 173, 213, 230, 248, 263, 282, 303, 321, 352, 374, 384, 408, 478, 539, 574, 680, 720, 755, 789, 836, 880, 951, 953, 960, 968, 993, 1001, 1038, 1064, 1072, 1111, 1154, 1201, 1224, 1263, 1280, 1295, 1312, 1326, 1357, 1375, 1403, 1406, 1433, 1485, 1492, 1499, 1501, 1514, 1517, 1530, 1849, 2710, 3026, 3029, 3030, 3036, 3070, 3098, 3103, 3104, 3110, 3122, 3132, 3139, 3142
Zero-point energy: 552.8 kJ/mol
Entropy at 298.15 K (vibrations below 60 cm^-1 counted as 60): 445.6 J/(mol K)
Rotational constants (GHz): 1.611, 0.654, 0.562

CC(C)(C)[C@@H]1C[C@H](S)OC1=O, C8H14O2S

Frequencies (harmonic, cm-1): 54, 83, 108, 168, 222, 242, 254, 263, 271, 286, 312, 322, 370, 387, 417, 483, 523, 590, 608, 705, 780, 822, 845, 906, 952, 953, 963, 965, 981, 1014, 1044, 1061, 1081, 1126, 1164, 1205, 1224, 1266, 1280, 1297, 1321, 1332, 1359, 1371, 1403, 1406, 1433, 1485, 1492, 1498, 1500, 1514, 1517, 1530, 1845, 2709, 3011, 3025, 3030, 3036, 3059, 3083, 3098, 3102, 3104, 3110, 3125, 3139, 3142
Zero-point energy: 552.5 kJ/mol
Entropy at 298.15 K (vibrations below 60 cm^-1 counted as 60): 446.0 J/(mol K)
Rotational constants (GHz): 1.682, 0.616, 0.518

NCCC(=O)NCOc1ccccc1, C10H14N2O2

Frequencies (harmonic, cm-1): 21, 48, 71, 103, 110, 154, 192, 231, 241, 302, 330, 348, 403, 422, 486, 512, 526, 582, 600, 626, 698, 708, 768, 784, 795, 848, 850, 878, 920, 927, 969, 986, 1001, 1015, 1025, 1044, 1068, 1102, 1105, 1125, 1157, 1168, 1170, 1204, 1244, 1275, 1312, 1312, 1321, 1343, 1367, 1382, 1427, 1432, 1468, 1492, 1521, 1527, 1536, 1594, 1639, 1651, 1658, 1741, 3018, 3035, 3082, 3084, 3122, 3140, 3182, 3189, 3202, 3207, 3211, 3462, 3502, 3589
Zero-point energy: 621.4 kJ/mol
Entropy at 298.15 K (vibrations below 60 cm^-1 counted as 60): 477.7 J/(mol K)
Rotational constants (GHz): 1.174, 0.378, 0.365

O=C(/C=C(/O)CF)CBr, C5H6BrFO2

Frequencies (harmonic, cm-1): 29, 46, 105, 169, 180, 191, 319, 358, 395, 505, 527, 587, 596, 685, 753, 838, 849, 908, 968, 1029, 1050, 1095, 1199, 1235, 1250, 1268, 1362, 1376, 1458, 1467, 1479, 1663, 1735, 3104, 3106, 3164, 3193, 3208, 3759
Zero-point energy: 282.4 kJ/mol
Entropy at 298.15 K (vibrations below 60 cm^-1 counted as 60): 415.0 J/(mol K)
Rotational constants (GHz): 2.720, 0.428, 0.391

O=C(/C=C(\O)CF)CBr, C5H6BrFO2

Frequencies (harmonic, cm-1): 30, 64, 97, 151, 166, 186, 274, 382, 458, 523, 543, 591, 677, 760, 814, 894, 918, 958, 959, 1045, 1111, 1117, 1191, 1234, 1269, 1279, 1384, 1425, 1466, 1478, 1499, 1660, 1702, 3065, 3107, 3117, 3193, 3244, 3247
Zero-point energy: 282.8 kJ/mol
Entropy at 298.15 K (vibrations below 60 cm^-1 counted as 60): 415.0 J/(mol K)
Rotational constants (GHz): 1.833, 0.519, 0.426